Conformers of Cc1sncc1[C@@H](CO)CC[C@@H]1CS[C@@H]2OC[C@@H]3CCC[C@@]132 (computed, gas phase, atoms numbered as in the SMILES, hydrogens last, ±0.1 kcal/mol):

conformer,shape,ΔE (kcal/mol)
1,C5-C6-C7-C8 -75°; C6-C7-C8-O9 -59°; C7-C8-O9-H30 63°; C6-C7-C10-C11 53°; C7-C10-C11-C12 56°,0.00
2,C5-C6-C7-C8 -29°; C6-C7-C8-O9 -176°; C7-C8-O9-H30 71°; C6-C7-C10-C11 -57°; C7-C10-C11-C12 -178°,2.36
3,C5-C6-C7-C8 -88°; C6-C7-C8-O9 66°; C7-C8-O9-H30 -67°; C6-C7-C10-C11 174°; C7-C10-C11-C12 -171°,2.78
4,C5-C6-C7-C8 106°; C6-C7-C8-O9 -174°; C7-C8-O9-H30 75°; C6-C7-C10-C11 53°; C7-C10-C11-C12 59°,3.16